## Vibrations (computed, gas phase, harmonic)

### CCOc1cnc(C(F)F)s1, C6H7F2NOS

Harmonic vibrations (cm^-1): 26, 51, 103, 112, 114, 185, 244, 259, 305, 391, 415, 460, 566, 583, 648, 649, 684, 777, 789, 809, 838, 917, 1078, 1092, 1118, 1145, 1172, 1189, 1257, 1274, 1310, 1338, 1374, 1386, 1406, 1437, 1494, 1510, 1524, 1537, 1578, 3027, 3057, 3073, 3130, 3138, 3146, 3250
Zero-point energy: 81.4 kcal/mol
Entropy at 298.15 K (vibrations below 60 cm^-1 counted as 60): 436.6 J/(mol K)
Rotational constants (GHz): 3.107, 0.429, 0.407

### CCN(C1CCCC1)[C@@H](OC)[C@@H]1C[C@@H](Cl)C[C@H]1CO, C15H28ClNO2

Harmonic vibrations (cm^-1): 28, 32, 44, 53, 60, 69, 90, 102, 123, 138, 155, 173, 194, 215, 231, 236, 259, 268, 278, 299, 322, 340, 351, 373, 378, 425, 461, 485, 523, 574, 617, 627, 634, 708, 757, 782, 796, 826, 838, 877, 894, 917, 921, 927, 952, 959, 965, 986, 1000, 1002, 1011, 1031, 1053, 1065, 1089, 1099, 1106, 1114, 1120, 1124, 1130, 1154, 1167, 1177, 1184, 1192, 1203, 1211, 1220, 1234, 1243, 1247, 1270, 1288, 1292, 1292, 1296, 1313, 1322, 1331, 1335, 1339, 1346, 1349, 1357, 1359, 1373, 1388, 1391, 1403, 1405, 1416, 1422, 1438, 1479, 1480, 1491, 1495, 1497, 1500, 1502, 1504, 1505, 1516, 1518, 1521, 1528, 2938, 2966, 2988, 3000, 3014, 3034, 3034, 3038, 3040, 3044, 3048, 3053, 3065, 3066, 3092, 3103, 3104, 3106, 3108, 3115, 3118, 3122, 3126, 3130, 3131, 3133, 3138, 3838
Zero-point energy: 265.0 kcal/mol
Entropy at 298.15 K (vibrations below 60 cm^-1 counted as 60): 629.2 J/(mol K)
Rotational constants (GHz): 0.424, 0.227, 0.224

### CCN(C1CCCC1)[C@@H](OC)[C@H]1C[C@@H](Cl)C[C@@H]1CO, C15H28ClNO2

Harmonic vibrations (cm^-1): 10, 30, 40, 47, 63, 75, 93, 109, 115, 144, 159, 168, 190, 198, 219, 233, 248, 280, 312, 318, 328, 360, 380, 386, 447, 453, 468, 514, 518, 580, 619, 627, 654, 683, 768, 775, 800, 823, 841, 868, 899, 904, 915, 921, 940, 958, 968, 984, 999, 1002, 1012, 1027, 1069, 1074, 1084, 1103, 1110, 1111, 1120, 1131, 1136, 1140, 1180, 1185, 1199, 1205, 1211, 1218, 1232, 1239, 1244, 1258, 1276, 1282, 1290, 1301, 1303, 1310, 1320, 1325, 1334, 1337, 1345, 1355, 1359, 1368, 1374, 1386, 1389, 1402, 1406, 1419, 1443, 1477, 1478, 1490, 1491, 1493, 1498, 1500, 1502, 1503, 1504, 1517, 1520, 1526, 1527, 2913, 2968, 3014, 3015, 3019, 3035, 3035, 3038, 3044, 3045, 3049, 3054, 3055, 3067, 3076, 3082, 3086, 3092, 3101, 3106, 3112, 3116, 3120, 3124, 3128, 3129, 3136, 3694
Zero-point energy: 265.2 kcal/mol
Entropy at 298.15 K (vibrations below 60 cm^-1 counted as 60): 624.1 J/(mol K)
Rotational constants (GHz): 0.444, 0.251, 0.211